Calculated effects of one substituent (gas phase, 298.15 K, ±0.5 kcal/mol)

Bond dissociation enthalpy

| substituent | molecule | product | bond dissociation enthalpy (kcal/mol) |
| --- | --- | --- | --- |
| dimethylamino | CN(C)COC(=O)C(N)C(F)(F)F | [CH2]N(C)C + NC(C([O])=O)C(F)(F)F | 88.2 |
| bromo | NC(C(=O)OCBr)C(F)(F)F | NC(C([O])=O)C(F)(F)F + [CH2]Br | 88.0 |
| acetamido | CC(=O)NCOC(=O)C(N)C(F)(F)F | [CH2]NC(C)=O + NC(C([O])=O)C(F)(F)F | 88.7 |
| tert-butyl | CC(C)(C)COC(=O)C(N)C(F)(F)F | [CH2]C(C)(C)C + NC(C([O])=O)C(F)(F)F | 93.6 |
| amino | NCOC(=O)C(N)C(F)(F)F | [CH2]N + NC(C([O])=O)C(F)(F)F | 89.9 |
| benzyl | NC(C(=O)OCCc1ccccc1)C(F)(F)F | NC(C([O])=O)C(F)(F)F + [CH2]Cc1ccccc1 | 93.0 |
| methoxy | COCOC(=O)C(N)C(F)(F)F | [CH2]OC + NC(C([O])=O)C(F)(F)F | 91.8 |
| nitro | NC(C(=O)OC[N+](=O)[O-])C(F)(F)F | NC(C([O])=O)C(F)(F)F + [CH2][N+](=O)[O-] | 88.1 |

Deprotonation enthalpy

| substituent | molecule | product | deprotonation enthalpy (kcal/mol) |
| --- | --- | --- | --- |
| amino | NCC(=O)C(=O)CCCl | NCC(=O)C(=O)[CH-]CCl | 339.2 |
| cyano | N#CCC(=O)C(=O)CCCl | N#CCC(=O)C(=O)[CH-]CCl | 330.0 |
| dimethylphosphino | CP(C)CC(=O)C(=O)CCCl | CP(C)CC(=O)C(=O)[CH-]CCl | 337.8 |
| 4-methoxyphenyl | COc1ccc(CC(=O)C(=O)CCCl)cc1 | COc1ccc(CC(=O)C(=O)[CH-]CCl)cc1 | 339.7 |
| acetyl | CC(=O)CC(=O)C(=O)CCCl | CC(=O)CC(=O)C(=O)[CH-]CCl | 336.5 |
| carboxy | O=C(O)CC(=O)C(=O)CCCl | O=C(O)CC(=O)C(=O)[CH-]CCl | 337.4 |

Proton affinity

| substituent | molecule | product | proton affinity (kcal/mol) |
| --- | --- | --- | --- |
| 2-thienyl | O=C(O)CC(=O)c1cccs1 | O=C(O)CC(=[OH+])c1cccs1 | 213.3 |
| methyl | CC(=O)CC(=O)O | CC(=[OH+])CC(=O)O | 203.7 |
| cyclopropyl | O=C(O)CC(=O)C1CC1 | O=C(O)CC(=[OH+])C1CC1 | 210.4 |
| hydroxymethyl | O=C(O)CC(=O)CO | O=C(O)CC(=[OH+])CO | 201.7 |
| trimethylsilyl | C[Si](C)(C)C(=O)CC(=O)O | C[Si](C)(C)C(=[OH+])CC(=O)O | 210.0 |
| 4-aminophenyl | Nc1ccc(C(=O)CC(=O)O)cc1 | Nc1ccc(C(=[OH+])CC(=O)O)cc1 | 223.4 |
| acetamido | CC(=O)NC(=O)CC(=O)O | CC(=O)NC(=[OH+])CC(=O)O | 211.9 |
| propargyl | C#CCC(=O)CC(=O)O | C#CCC(=[OH+])CC(=O)O | 201.7 |